**Computed electron affinities of radicals (gas phase, 298.15 K, from a machine-learned potential, ±1.8 kJ/mol)**

| radical | anion | electron affinity (kJ/mol) |
| --- | --- | --- |
| [NH]C(CO)CO | [NH-]C(CO)CO | 189 |
| NC(C[O])CO | NC(C[O-])CO | 251 |
| [O]CC(CO)C(F)F | [O-]CC(CO)C(F)F | 291 |
| [O]CC(CO)C1CO1 | [O-]CC(CO)C1CO1 | 268 |
| [O]CC(CO)CO | [O-]CC(CO)CO | 267 |
| [C]#CCC(Cl)CO | [C-]#CCC(Cl)CO | 347 |
| C#CCC(Cl)C[O] | C#CCC(Cl)C[O-] | 245 |
| C=C(C)C(Cl)C[O] | C=C(C)C(Cl)C[O-] | 232 |
| C=CCC(Cl)C[O] | C=CCC(Cl)C[O-] | 233 |
| [CH2]C(=O)NC(Cl)CO | [CH2-]C(=O)NC(Cl)CO | 196 |
| CC(=O)[N]C(Cl)CO | CC(=O)[N-]C(Cl)CO | 346 |